Calculated effects of one substituent (isolated molecules, 298.15 K, machine-learned potential, ±2 kJ/mol)

Bond dissociation enthalpy

substituent: molecule; product; bond dissociation enthalpy (kJ/mol)
mercapto: NC(=O)N1CCC(S)CC1=O; NC(=O)N1C[CH]C(S)CC1=O + [H]; 409.5
methylthio: CSC1CCN(C(N)=O)C(=O)C1; CSC1[CH]CN(C(N)=O)C(=O)C1 + [H]; 410.8
formyl: NC(=O)N1CCC(C=O)CC1=O; NC(=O)N1C[CH]C(C=O)CC1=O + [H]; 411.4
H: NC(=O)N1CCCCC1=O; NC(=O)N1C[CH]CCC1=O + [H]; 412.0
isopropyl: CC(C)C1CCN(C(N)=O)C(=O)C1; CC(C)C1[CH]CN(C(N)=O)C(=O)C1 + [H]; 412.1
methylsulfonyl: CS(=O)(=O)C1CCN(C(N)=O)C(=O)C1; CS(=O)(=O)C1[CH]CN(C(N)=O)C(=O)C1 + [H]; 412.2
phenyl: NC(=O)N1CCC(c2ccccc2)CC1=O; NC(=O)N1C[CH]C(c2ccccc2)CC1=O + [H]; 412.3
aminomethyl: NCC1CCN(C(N)=O)C(=O)C1; NCC1[CH]CN(C(N)=O)C(=O)C1 + [H]; 412.9
hydroxymethyl: NC(=O)N1CCC(CO)CC1=O; NC(=O)N1C[CH]C(CO)CC1=O + [H]; 413.2
carboxy: NC(=O)N1CCC(C(=O)O)CC1=O; NC(=O)N1C[CH]C(C(=O)O)CC1=O + [H]; 413.8
ethyl: CCC1CCN(C(N)=O)C(=O)C1; CCC1[CH]CN(C(N)=O)C(=O)C1 + [H]; 413.8
vinyl: C=CC1CCN(C(N)=O)C(=O)C1; C=CC1[CH]CN(C(N)=O)C(=O)C1 + [H]; 413.9
methoxycarbonyl: COC(=O)C1CCN(C(N)=O)C(=O)C1; COC(=O)C1[CH]CN(C(N)=O)C(=O)C1 + [H]; 414.0
acetamido: CC(=O)NC1CCN(C(N)=O)C(=O)C1; CC(=O)NC1[CH]CN(C(N)=O)C(=O)C1 + [H]; 414.8
methyl: CC1CCN(C(N)=O)C(=O)C1; CC1[CH]CN(C(N)=O)C(=O)C1 + [H]; 415.1
trifluoromethyl: NC(=O)N1CCC(C(F)(F)F)CC1=O; NC(=O)N1C[CH]C(C(F)(F)F)CC1=O + [H]; 415.9
amino: NC(=O)N1CCC(N)CC1=O; NC(=O)N1C[CH]C(N)CC1=O + [H]; 416.7
methoxy: COC1CCN(C(N)=O)C(=O)C1; COC1[CH]CN(C(N)=O)C(=O)C1 + [H]; 419.3
hydroxy: NC(=O)N1CCC(O)CC1=O; NC(=O)N1C[CH]C(O)CC1=O + [H]; 419.4
ethynyl: C#CC1CCN(C(N)=O)C(=O)C1; C#CC1[CH]CN(C(N)=O)C(=O)C1 + [H]; 420.4

Deprotonation enthalpy

substituent: molecule; product; deprotonation enthalpy (kJ/mol)
nitro: CN(Cc1ccccc1)C(=O)C[N+](=O)[O-]; CN(Cc1ccccc1)C(=O)[CH-][N+](=O)[O-]; 1413.4
carboxy: CN(Cc1ccccc1)C(=O)CC(=O)O; CN(Cc1ccccc1)C(=O)[CH-]C(=O)O; 1414.3
formyl: CN(Cc1ccccc1)C(=O)CC=O; CN(Cc1ccccc1)C(=O)[CH-]C=O; 1427.6
cyano: CN(Cc1ccccc1)C(=O)CC#N; CN(Cc1ccccc1)C(=O)[CH-]C#N; 1436.3
methylsulfonyl: CN(Cc1ccccc1)C(=O)CS(C)(=O)=O; CN(Cc1ccccc1)C(=O)[CH-]S(C)(=O)=O; 1444.2
carbamoyl: CN(Cc1ccccc1)C(=O)CC(N)=O; CN(Cc1ccccc1)C(=O)[CH-]C(N)=O; 1449.2
ethynyl: C#CCC(=O)N(C)Cc1ccccc1; C#C[CH-]C(=O)N(C)Cc1ccccc1; 1484.8
vinyl: C=CCC(=O)N(C)Cc1ccccc1; C=C[CH-]C(=O)N(C)Cc1ccccc1; 1491.2
acetamido: CC(=O)NCC(=O)N(C)Cc1ccccc1; CC(=O)N[CH-]C(=O)N(C)Cc1ccccc1; 1504.1
methylthio: CSCC(=O)N(C)Cc1ccccc1; CS[CH-]C(=O)N(C)Cc1ccccc1; 1509.4
bromo: CN(Cc1ccccc1)C(=O)CBr; CN(Cc1ccccc1)C(=O)[CH-]Br; 1514.1
chloro: CN(Cc1ccccc1)C(=O)CCl; CN(Cc1ccccc1)C(=O)[CH-]Cl; 1516.3
hydroxymethyl: CN(Cc1ccccc1)C(=O)CCO; CN(Cc1ccccc1)C(=O)[CH-]CO; 1523.8
acetoxy: CC(=O)OCC(=O)N(C)Cc1ccccc1; CC(=O)O[CH-]C(=O)N(C)Cc1ccccc1; 1531.8
aminomethyl: CN(Cc1ccccc1)C(=O)CCN; CN(Cc1ccccc1)C(=O)[CH-]CN; 1535.2
tert-butyl: CN(Cc1ccccc1)C(=O)CC(C)(C)C; CN(Cc1ccccc1)C(=O)[CH-]C(C)(C)C; 1538.1
cyclopropyl: CN(Cc1ccccc1)C(=O)CC1CC1; CN(Cc1ccccc1)C(=O)[CH-]C1CC1; 1543.0
hydroxy: CN(Cc1ccccc1)C(=O)CO; CN(Cc1ccccc1)C(=O)[CH-]O; 1544.2
ethyl: CCCC(=O)N(C)Cc1ccccc1; CC[CH-]C(=O)N(C)Cc1ccccc1; 1548.6
methoxy: COCC(=O)N(C)Cc1ccccc1; CO[CH-]C(=O)N(C)Cc1ccccc1; 1549.9

Loss of hydrogen from the alcohol

substituent: molecule; product; reaction enthalpy (kJ/mol)
mercapto: N#CC(O)(CS)CCO; N#CC(O)(CS)CC=O + [H][H]; 80.3
2-thienyl: N#CC(O)(CCO)Cc1cccs1; N#CC(O)(CC=O)Cc1cccs1 + [H][H]; 80.9
cyclobutyl: N#CC(O)(CCO)CC1CCC1; N#CC(O)(CC=O)CC1CCC1 + [H][H]; 81.1
H: CC(O)(C#N)CCO; CC(O)(C#N)CC=O + [H][H]; 81.3
4-pyridyl: N#CC(O)(CCO)Cc1ccncc1; N#CC(O)(CC=O)Cc1ccncc1 + [H][H]; 81.9
amino: N#CC(O)(CN)CCO; N#CC(O)(CN)CC=O + [H][H]; 82.0